Computed geometry and vibrations (gas phase, Å, at the energy minimum):

**COc1ccc(COC(=N)C[C@@H]2CO2)cc1, C12H15NO3**

Harmonic vibrations (cm^-1): 13, 23, 40, 61, 72, 94, 124, 175, 204, 237, 268, 290, 327, 360, 386, 398, 424, 442, 481, 525, 570, 642, 649, 700, 728, 771, 826, 834, 835, 850, 858, 866, 879, 919, 958, 977, 992, 1015, 1020, 1033, 1082, 1086, 1108, 1118, 1130, 1156, 1181, 1183, 1195, 1213, 1217, 1246, 1280, 1290, 1296, 1324, 1336, 1360, 1376, 1431, 1448, 1456, 1480, 1485, 1499, 1507, 1518, 1537, 1557, 1631, 1665, 1704, 3022, 3067, 3084, 3090, 3118, 3120, 3138, 3145, 3158, 3173, 3197, 3206, 3216, 3221, 3524
Zero-point energy: 673 kJ/mol
Entropy at 298.15 K (vibrations below 60 cm^-1 counted as 60): 523.9 J/(mol K)
Rotational constants (GHz): 0.828, 0.289, 0.256

31
COc1ccc(COC(=N)C[C@@H]2CO2)cc1
N 2.466 0.999 -1.215
C -2.396 -0.733 0.058
H -2.665 -5.063 0.098
H 0.567 1.614 -2.496
O -2.525 -3.063 0.071
H -3.245 -0.739 0.726
H -1.001 -4.463 -0.068
H 0.027 1.112 3.178
H -0.822 2.503 -1.824
H -0.396 -2.909 -1.623
C 1.935 1.783 -0.368
H 0.637 -0.790 -2.322
C -0.716 0.446 -1.227
C 2.502 2.242 0.948
H 0.193 2.764 2.385
C -0.074 1.739 -1.627
C -0.223 -0.774 -1.666
H 3.586 2.129 0.941
O 0.699 2.285 -0.538
O 1.939 2.032 3.363
H -2.212 1.392 -0.008
C -0.802 -1.977 -1.261
H 3.399 0.746 -0.909
H 2.146 0.374 2.066
H 2.259 3.291 1.108
H -2.114 -4.404 -1.457
C 0.669 1.852 2.720
C -2.038 -4.314 -0.372
C 1.905 1.432 2.070
C -1.813 0.449 -0.359
C -1.889 -1.955 -0.393

**COc1ccc(COC(=N)CCC(=O)O)cc1, C12H15NO4**

Harmonic vibrations (cm^-1): 9, 21, 30, 46, 74, 89, 95, 133, 184, 212, 227, 268, 287, 290, 363, 372, 424, 440, 470, 476, 515, 525, 566, 616, 627, 646, 661, 720, 728, 773, 816, 824, 836, 847, 862, 875, 942, 956, 981, 986, 1013, 1032, 1044, 1071, 1083, 1118, 1131, 1166, 1183, 1196, 1209, 1213, 1244, 1246, 1282, 1297, 1318, 1336, 1355, 1360, 1384, 1425, 1440, 1456, 1470, 1480, 1483, 1499, 1506, 1518, 1556, 1630, 1663, 1712, 1813, 3021, 3060, 3080, 3085, 3089, 3110, 3139, 3145, 3158, 3172, 3197, 3212, 3221, 3525, 3770
Zero-point energy: 686 kJ/mol
Entropy at 298.15 K (vibrations below 60 cm^-1 counted as 60): 545.5 J/(mol K)
Rotational constants (GHz): 0.664, 0.284, 0.233

32
COc1ccc(COC(=N)CCC(=O)O)cc1
C 0.823 -0.181 -2.521
H 0.825 3.060 2.454
H -1.813 1.878 -2.016
H -2.282 -0.213 2.787
C -1.548 -0.036 -1.067
O -0.397 -2.178 1.243
C 0.022 -1.148 3.299
H -2.460 0.022 -0.489
H 1.452 1.107 -4.880
N -2.079 -0.818 1.998
C -1.097 -2.289 -0.014
H 1.484 2.880 -4.763
C -0.940 -1.351 2.161
H 2.333 1.898 -3.549
H -2.166 -2.320 0.176
H -0.763 -3.242 -0.416
C 1.048 -0.077 2.942
H 0.536 -2.088 3.492
H 1.875 -0.080 3.654
O 0.264 2.004 -3.435
C -0.734 -1.166 -0.938
H 1.084 -2.089 -1.589
O -0.599 1.609 3.465
C -0.001 0.935 -2.637
C -1.189 1.003 -1.907
C 0.444 -1.220 -1.673
C 1.455 1.956 -4.195
H 1.742 -0.259 -3.079
O 1.268 2.204 2.383
C 0.455 1.306 2.968
H -0.525 -0.852 4.190
H 1.481 -0.255 1.958

**COc1ccc(COC(=N)CCF)cc1, C11H14FNO2**

Harmonic vibrations (cm^-1): 17, 22, 35, 63, 91, 106, 132, 188, 223, 238, 268, 295, 363, 382, 424, 432, 435, 481, 525, 561, 624, 647, 695, 728, 772, 826, 831, 844, 846, 864, 887, 956, 972, 978, 1007, 1033, 1038, 1079, 1083, 1106, 1117, 1131, 1183, 1196, 1213, 1228, 1248, 1280, 1283, 1298, 1336, 1355, 1362, 1382, 1415, 1443, 1457, 1470, 1480, 1499, 1506, 1518, 1522, 1557, 1631, 1665, 1713, 3022, 3062, 3069, 3086, 3090, 3119, 3132, 3146, 3158, 3174, 3200, 3206, 3222, 3530
Zero-point energy: 627 kJ/mol
Entropy at 298.15 K (vibrations below 60 cm^-1 counted as 60): 509.6 J/(mol K)
Rotational constants (GHz): 0.994, 0.312, 0.283

29
COc1ccc(COC(=N)CCF)cc1
H -4.359 3.591 0.407
C -1.335 -0.674 0.065
H 0.595 -2.112 -2.271
H -2.835 0.440 1.109
C 3.383 -1.235 0.914
H -4.547 1.827 0.513
H 0.099 -2.787 -0.700
C -2.172 1.458 -0.673
C -0.479 -0.743 -1.026
O -2.953 2.567 -0.590
C 2.024 -1.774 0.566
C 3.396 0.278 0.925
H 1.553 -2.368 2.278
H -1.326 -1.475 0.791
C -1.318 1.401 -1.777
H -1.330 2.217 -2.485
H 4.098 -1.577 0.165
C -3.830 2.650 0.515
N 1.178 -2.321 1.337
H 4.406 0.656 1.071
H 0.172 0.272 -2.805
C -0.485 0.311 -1.946
H -3.280 2.648 1.457
C 0.454 -1.898 -1.215
H 3.693 -1.607 1.889
F 2.619 0.739 1.978
H 2.979 0.681 0.003
C -2.184 0.417 0.250
O 1.782 -1.581 -0.744

**COc1ccc(COC(=N)CCN)cc1, C11H16N2O2**

Harmonic vibrations (cm^-1): 21, 30, 52, 72, 93, 134, 150, 196, 222, 245, 266, 283, 298, 322, 382, 406, 424, 456, 487, 524, 552, 618, 646, 664, 726, 772, 818, 827, 838, 862, 863, 898, 939, 961, 978, 982, 1009, 1020, 1034, 1045, 1083, 1112, 1127, 1135, 1168, 1183, 1196, 1213, 1246, 1280, 1286, 1299, 1317, 1335, 1352, 1362, 1395, 1433, 1451, 1456, 1473, 1480, 1495, 1506, 1518, 1521, 1556, 1631, 1659, 1664, 1710, 3004, 3021, 3036, 3077, 3078, 3088, 3103, 3138, 3157, 3173, 3199, 3205, 3220, 3476, 3503, 3590
Zero-point energy: 693 kJ/mol
Entropy at 298.15 K (vibrations below 60 cm^-1 counted as 60): 513.8 J/(mol K)
Rotational constants (GHz): 1.164, 0.255, 0.233

31
COc1ccc(COC(=N)CCN)cc1
N 0.052 2.086 -0.891
H 2.163 3.603 0.696
C -1.850 -4.696 -0.946
H -1.830 -5.779 -0.889
O 0.216 1.766 1.373
H -1.719 1.917 0.660
H -1.132 -4.357 -1.695
C -1.080 -2.445 1.787
C -1.266 -0.141 1.064
C -0.996 -1.091 2.054
C -1.626 -0.588 -0.201
H 2.935 1.408 -1.273
C -1.445 -2.880 0.511
H 3.161 3.217 -2.769
H -2.851 -4.365 -1.231
C 3.031 2.422 -0.884
H 0.621 2.452 -1.651
H -1.497 1.526 2.384
C 0.732 2.124 0.177
H -1.815 0.138 -0.979
C -1.722 -1.950 -0.486
N 2.601 3.345 -1.937
H -2.005 -2.264 -1.479
C 2.164 2.563 0.357
C -1.154 1.322 1.372
H 2.591 1.977 1.170
H -0.874 -3.184 2.548
O -1.504 -4.229 0.342
H 2.737 4.302 -1.637
H 4.076 2.561 -0.591
H -0.716 -0.760 3.046

**COc1ccc(COC(=N)CCO)cc1, C11H15NO3**

Harmonic vibrations (cm^-1): 24, 26, 51, 64, 89, 138, 169, 205, 221, 253, 261, 307, 335, 362, 402, 421, 457, 497, 519, 543, 609, 615, 643, 662, 715, 763, 818, 828, 843, 852, 858, 893, 944, 969, 983, 1022, 1032, 1041, 1081, 1082, 1109, 1130, 1139, 1183, 1194, 1214, 1228, 1238, 1253, 1282, 1298, 1311, 1338, 1347, 1394, 1405, 1429, 1454, 1458, 1468, 1480, 1506, 1507, 1510, 1518, 1557, 1631, 1667, 1710, 3022, 3024, 3038, 3049, 3093, 3095, 3103, 3108, 3161, 3166, 3188, 3209, 3224, 3525, 3737
Zero-point energy: 660 kJ/mol
Entropy at 298.15 K (vibrations below 60 cm^-1 counted as 60): 508.3 J/(mol K)
Rotational constants (GHz): 1.293, 0.248, 0.236

30
COc1ccc(COC(=N)CCO)cc1
H 2.444 -1.787 1.385
H 3.250 1.724 3.944
C 1.020 0.686 -0.468
H 1.290 1.088 -2.560
H 1.585 2.261 2.485
C 2.082 0.202 2.075
H -4.045 -0.235 -1.329
C -2.182 -1.477 -2.597
O 2.616 -0.136 3.276
H -3.221 -2.310 -0.914
C 1.530 -0.573 -0.138
C 1.580 1.461 1.762
H -0.129 1.863 -1.850
H 1.504 -1.366 -0.872
H 0.651 2.667 0.258
H -1.474 -2.303 -2.695
C 0.480 0.956 -1.846
H -3.885 -2.768 -2.486
C 2.052 -0.816 1.117
O -4.440 -0.934 -1.864
H 3.110 0.417 5.139
H -2.403 -1.124 -3.605
H 1.645 1.210 4.522
H -1.469 0.942 -0.458
C 1.049 1.687 0.491
O -0.270 -0.135 -2.378
C -1.500 -0.366 -1.855
N -2.060 0.240 -0.890
C -3.457 -1.945 -1.917
C 2.651 0.872 4.268

**CP(C)CC(=N)OCCCl, C6H13ClNOP**

Harmonic vibrations (cm^-1): 28, 53, 60, 99, 129, 178, 197, 224, 231, 251, 263, 290, 326, 412, 469, 557, 666, 691, 705, 728, 768, 770, 829, 848, 863, 921, 931, 969, 972, 993, 1056, 1093, 1139, 1168, 1226, 1231, 1275, 1319, 1330, 1336, 1380, 1429, 1458, 1461, 1469, 1479, 1481, 1483, 1506, 1693, 3025, 3035, 3053, 3064, 3096, 3112, 3115, 3120, 3121, 3122, 3133, 3162, 3524
Zero-point energy: 497 kJ/mol
Entropy at 298.15 K (vibrations below 60 cm^-1 counted as 60): 470.4 J/(mol K)
Rotational constants (GHz): 1.495, 0.545, 0.451

23
CP(C)CC(=N)OCCCl
C 1.199 1.281 -1.460
C -1.711 -0.646 -0.355
H -1.599 -1.335 -1.192
H 3.066 1.507 -2.468
H -1.899 1.807 0.346
C -1.548 -0.300 2.462
C 2.378 0.712 -2.197
N -1.020 1.742 -0.157
H -2.595 -0.006 2.536
O 0.259 0.228 -1.274
H -0.938 0.580 2.252
H 0.743 2.079 -2.049
H 2.063 0.179 -3.089
H 0.953 -0.733 1.114
P -1.354 -1.614 1.197
H 1.489 1.697 -0.496
H 0.795 -2.281 0.276
C -0.847 0.553 -0.572
H 0.810 -2.239 2.041
Cl 3.289 -0.445 -1.190
H -1.251 -0.711 3.427
H -2.757 -0.346 -0.299
C 0.476 -1.711 1.148